Computed proton affinities (isolated molecules, 298.15 K, ±1.9 kJ/mol)

**CS(=O)(=O)C(F)Cl**

ion formed: atom, proton affinity (kJ/mol)
CS(=O)(=[OH+])C(F)Cl: O, 756

**NC(=O)c1cscc1S**

NC(=[OH+])c1cscc1S: O, 904